# Calculated conformers (isolated molecules, atoms numbered as in the SMILES, hydrogens last, ±0.004 eV)

## C=C[C@@H](C=O)OC(=O)CCO

conformer: shape | relative energy (eV)
- 1: C1-C2-C3-C4 105°; C2-C3-C4-O5 111°; C2-C3-O6-C7 171°; C3-O6-C7-O8 -6°; O6-C7-C9-C10 -172°; hydrogen bond O11-H···O8 2.16 Å | 0.000
- 2: C1-C2-C3-C4 -118°; C2-C3-C4-O5 122°; C2-C3-O6-C7 165°; C3-O6-C7-O8 -7°; O6-C7-C9-C10 168°; hydrogen bond O11-H···O8 2.15 Å | 0.032
- 3: C1-C2-C3-C4 -145°; C2-C3-C4-O5 -34°; C2-C3-O6-C7 -73°; C3-O6-C7-O8 -6°; O6-C7-C9-C10 172°; hydrogen bond O11-H···O8 2.18 Å | 0.076
- 4: C1-C2-C3-C4 109°; C2-C3-C4-O5 143°; C2-C3-O6-C7 -68°; C3-O6-C7-O8 5°; O6-C7-C9-C10 174°; hydrogen bond O11-H···O8 2.17 Å | 0.085
- 5: C1-C2-C3-C4 106°; C2-C3-C4-O5 110°; C2-C3-O6-C7 170°; C3-O6-C7-O8 -5°; O6-C7-C9-C10 148° | 0.103

## C=C[C@@H](CC#N)OC(=O)CC(F)(F)F

- 1: C1-C2-C3-C4 115°; C2-C3-C4-C5 60°; C2-C3-O7-C8 161°; C3-O7-C8-O9 -1°; O7-C8-C10-C11 179° | 0.000
- 2: C1-C2-C3-C4 117°; C2-C3-C4-C5 59°; C2-C3-O7-C8 160°; C3-O7-C8-O9 3°; O7-C8-C10-C11 76° | 0.010
- 3: C1-C2-C3-C4 -121°; C2-C3-C4-C5 64°; C2-C3-O7-C8 160°; C3-O7-C8-O9 2°; O7-C8-C10-C11 61° | 0.016
- 4: C1-C2-C3-C4 116°; C2-C3-C4-C5 56°; C2-C3-O7-C8 158°; C3-O7-C8-O9 -1°; O7-C8-C10-C11 -118° | 0.021
- 5: C1-C2-C3-C4 117°; C2-C3-C4-C5 56°; C2-C3-O7-C8 160°; C3-O7-C8-O9 -2°; O7-C8-C10-C11 -86° | 0.021

## C=C[C@@H](CC#N)OC(=O)CC(F)F

- 1: C1-C2-C3-C4 115°; C2-C3-C4-C5 59°; C2-C3-O7-C8 161°; C3-O7-C8-O9 0°; O7-C8-C10-C11 153° | 0.000
- 2: C1-C2-C3-C4 118°; C2-C3-C4-C5 60°; C2-C3-O7-C8 158°; C3-O7-C8-O9 -4°; O7-C8-C10-C11 -61° | 0.010
- 3: C1-C2-C3-C4 128°; C2-C3-C4-C5 -180°; C2-C3-O7-C8 86°; C3-O7-C8-O9 0°; O7-C8-C10-C11 141° | 0.010
- 4: C1-C2-C3-C4 111°; C2-C3-C4-C5 -65°; C2-C3-O7-C8 157°; C3-O7-C8-O9 2°; O7-C8-C10-C11 -152° | 0.017
- 5: C1-C2-C3-C4 129°; C2-C3-C4-C5 -179°; C2-C3-O7-C8 86°; C3-O7-C8-O9 1°; O7-C8-C10-C11 -155° | 0.029